Calculated enthalpies of isomers of C15H16O2 (isolated molecules, 298.15 K, ±0.03 eV):

| isomer | enthalpy above the lowest of these (eV) |
| --- | --- |
| O=CC[C@H](Cc1ccccc1)Cc1ccco1 | 0.314 |
| COc1ccc(Cc2cccc(CO)c2)cc1 | 0.085 |
| OCc1ccc(Cc2cccc3c2CCC3)o1 | 0.000 |